## Calculated geometry (gas phase, Å, at the energy minimum)

34
C13H16F3NO
H 3.040 -2.310 0.592
F -4.074 2.640 2.147
C 1.254 -2.513 -0.603
H 0.535 3.303 -1.584
O 1.318 0.982 -1.722
H 0.977 -4.289 -1.825
H -1.419 0.644 1.138
H -1.069 -0.597 -0.428
H 2.400 -3.331 -2.253
C -0.392 1.855 -0.331
H 2.059 -0.845 0.532
C -1.246 1.637 0.749
C -2.795 2.495 2.523
C 0.397 -1.655 -1.542
H -2.102 4.846 1.436
C -1.625 4.016 0.936
C -0.767 4.232 -0.134
C -1.855 2.716 1.376
N -0.195 -0.493 -0.908
H 2.411 -4.329 -0.798
C 0.402 -3.038 0.549
C 1.791 -3.684 -1.420
C -0.149 3.157 -0.761
C 2.416 -1.691 -0.055
H -0.408 -2.266 -1.956
H -0.437 -3.633 0.180
H 0.999 -3.672 1.205
H 0.008 -2.220 1.153
H -0.577 5.239 -0.476
H 3.034 -1.299 -0.862
F -2.679 1.269 3.044
H 1.008 -1.289 -2.366
F -2.585 3.370 3.513
C 0.326 0.750 -1.051

Structure: CC(C)(C)CNC(=O)c1cccc(C(F)(F)F)c1

38
C9H15ClN6O6S
H -3.401 -2.878 -0.520
O -0.977 -0.057 3.161
O 2.032 0.309 0.202
N 0.297 -1.208 1.832
H 3.788 1.415 0.268
H -1.364 -2.404 -1.527
C 1.592 0.005 -1.033
S 2.328 2.116 1.999
O 3.136 3.269 2.215
N -1.512 -2.040 -0.595
N 0.146 -0.921 3.047
N -1.274 0.332 -1.137
Cl -2.771 1.102 1.732
H -3.444 -1.112 -0.672
C -0.641 -0.580 1.050
H -2.785 0.831 -2.480
H 0.682 -1.051 -3.029
H 3.581 1.249 3.607
H 1.248 -2.482 -2.504
H 1.118 -1.958 -0.333
H 2.177 0.319 3.325
C -1.906 0.193 -2.442
C 2.712 1.543 0.355
C -0.722 -0.851 -0.434
H -0.376 1.701 0.143
H -2.192 -0.839 -2.605
O 1.862 0.637 -2.017
O -1.220 2.578 -1.476
C -2.912 -1.955 -0.219
O 0.904 2.152 2.093
H -1.230 0.512 -3.236
C -0.929 1.611 -0.799
C 0.692 -1.220 -1.009
C -1.423 0.117 1.921
N 0.541 -1.780 -2.339
H -3.005 -1.870 0.862
H 2.350 2.293 -0.348
N 2.895 0.921 2.944

Structure: CN[C@@](c1nnoc1Cl)([C@@H](N)C(=O)OCS(N)(=O)=O)N(C)C=O

38
C9H15ClN6O6S
C -0.449 -0.968 -0.743
H -0.920 1.634 -0.374
C -2.061 -0.221 1.211
C -1.285 1.413 -1.370
N 1.715 1.574 3.375
H 0.954 0.927 3.536
O 1.623 1.338 -1.498
H -0.514 -2.542 -1.955
H -2.603 -2.611 0.082
O 2.275 0.561 0.515
H -2.869 -1.971 -1.552
O -0.685 -1.329 -3.557
O 0.209 2.301 1.533
O 1.993 3.827 2.398
H -1.454 0.540 -3.625
N -0.038 -0.797 1.736
Cl -3.576 0.145 0.580
N 1.878 -1.942 -0.202
O -1.936 -0.117 2.531
C -0.881 -0.631 0.664
C 1.123 -0.946 -0.925
C 2.680 1.860 0.886
N -1.043 0.002 -1.703
C -1.053 -0.292 -3.030
H -2.348 1.641 -1.417
N -0.828 -2.340 -1.012
C -2.252 -2.643 -0.948
H 2.683 2.541 0.037
H -2.391 -3.657 -1.312
H 1.850 -1.743 0.789
H 2.018 2.092 4.185
N -0.604 -0.506 2.819
H 3.652 1.804 1.365
H 1.428 -2.838 -0.336
S 1.517 2.523 2.070
H 1.244 -1.125 -1.995
H -0.739 2.053 -2.056
C 1.687 0.442 -0.701

Structure: CN[C@@](c1nnoc1Cl)([C@H](N)C(=O)OCS(N)(=O)=O)N(C)C=O

23
C6H14NOP
H -3.582 0.050 -0.351
H -0.402 2.616 -0.594
H -2.678 -1.462 -0.387
H 1.578 1.161 -1.055
H 2.947 0.588 0.925
C 1.522 0.157 -0.631
H -2.160 2.574 -0.527
H -1.315 1.862 -1.917
C 1.924 0.226 0.844
H -0.109 -0.404 -1.932
C -1.278 2.016 -0.837
H 1.273 0.912 1.387
H 2.254 -0.455 -1.159
C 0.127 -0.427 -0.865
H 0.111 -1.476 -0.557
H 0.740 -2.306 2.681
N 0.866 -1.368 2.345
O 2.716 -2.003 1.207
H -2.624 -0.372 -1.786
P -1.220 0.421 0.069
C 1.888 -1.152 1.472
H 0.082 -0.739 2.362
C -2.661 -0.418 -0.696

Structure: CP(C)CCCC(N)=O

23
C11H10N2
H 0.209 0.114 2.619
H -3.170 0.117 -1.633
C 2.163 0.796 2.104
C -0.793 -0.223 0.062
H -2.569 -2.395 -0.032
H -1.652 -1.076 1.705
C 1.367 0.581 -0.575
N -0.269 0.060 -2.279
H 1.617 0.742 -2.716
H 4.054 1.478 1.309
H 2.481 0.891 3.133
N -1.885 -0.589 0.853
C -2.525 -0.741 -1.430
H -2.662 -1.466 -2.229
H 3.349 1.293 -1.046
C 2.669 1.031 -0.246
C 0.475 0.233 0.473
C -1.099 -0.288 -1.280
H -3.836 -1.193 0.284
C 0.895 0.357 1.819
C 3.059 1.134 1.064
C 0.932 0.472 -1.920
C -2.807 -1.327 -0.038

Structure: c1ccc2c3c(ncc2c1)CCN3

16
C2H8BNO3Si
H -1.087 0.462 0.836
O -1.932 0.389 -1.893
H 0.662 -1.368 1.581
H -2.675 0.185 -1.316
H 3.123 0.281 1.673
O 0.415 0.354 -1.977
C 0.750 -0.716 0.708
H 1.970 1.715 0.123
Si 1.799 0.749 1.223
B -0.739 0.161 -1.294
H 0.256 0.670 -2.869
O -2.736 -1.201 0.310
N -1.563 -1.496 0.383
H 1.125 1.437 2.345
H 1.277 -1.285 -0.060
C -0.644 -0.335 0.226

Structure: O=N[C@@H](C[SiH3])B(O)O